Conformers (computed, isolated molecules, atoms numbered as in the SMILES, hydrogens last, ±0.4 kJ/mol)

CO[C@H]([N+](=O)[O-])S(=O)(=O)[C@H]1CCCN1

{"conformer": "1", "shape": "C1-O2-C3-N4 -72°; O2-C3-N4-O5 -40°; O2-C3-S7-O8 168°; C3-S7-C10-C11 99°", "energy_above_the_lowest_kj_per_mol": 0.0}
{"conformer": "2", "shape": "C1-O2-C3-N4 76°; O2-C3-N4-O5 -8°; O2-C3-S7-O8 -44°; C3-S7-C10-C11 148°; hydrogen bond N14-H···O6 2.23 Å", "energy_above_the_lowest_kj_per_mol": 3.5}
{"conformer": "3", "shape": "C1-O2-C3-N4 -165°; O2-C3-N4-O5 126°; O2-C3-S7-O8 161°; C3-S7-C10-C11 -178°", "energy_above_the_lowest_kj_per_mol": 6.0}
{"conformer": "4", "shape": "C1-O2-C3-N4 79°; O2-C3-N4-O5 -42°; O2-C3-S7-O8 -158°; C3-S7-C10-C11 87°", "energy_above_the_lowest_kj_per_mol": 13.0}

CO[C@H]([Si](C)(C)O[C@H]1C[C@](F)(OC(F)(F)F)[C@H](S)N1)S(N)(=O)=O

{"conformer": "1", "shape": "C1-O2-C3-Si4 -147°; O2-C3-Si4-C5 61°; C3-Si4-O7-C8 61°; Si4-O7-C8-C9 156°; C9-C10-O12-C13 169°; hydrogen bond N19-H···O2 2.16 Å; hydrogen bond N21-H···N19 2.13 Å", "energy_above_the_lowest_kj_per_mol": 0.0}
{"conformer": "2", "shape": "C1-O2-C3-Si4 -133°; O2-C3-Si4-C5 76°; C3-Si4-O7-C8 -53°; Si4-O7-C8-C9 -120°; C9-C10-O12-C13 47°", "energy_above_the_lowest_kj_per_mol": 9.6}
{"conformer": "3", "shape": "C1-O2-C3-Si4 -145°; O2-C3-Si4-C5 82°; C3-Si4-O7-C8 -54°; Si4-O7-C8-C9 -174°; C9-C10-O12-C13 167°; hydrogen bond N19-H···O22 2.11 Å", "energy_above_the_lowest_kj_per_mol": 15.5}

CO[C@H]([Si](C)(C)O[C@H]1C[C@@](F)(OC(F)(F)F)[C@@H](S)N1)S(N)(=O)=O

{"conformer": "1", "shape": "C1-O2-C3-Si4 -146°; O2-C3-Si4-C5 32°; C3-Si4-O7-C8 -114°; Si4-O7-C8-C9 15°; C9-C10-O12-C13 -168°; hydrogen bond N21-H···N19 2.11 Å", "energy_above_the_lowest_kj_per_mol": 0.0}
{"conformer": "2", "shape": "C1-O2-C3-Si4 -132°; O2-C3-Si4-C5 80°; C3-Si4-O7-C8 -54°; Si4-O7-C8-C9 -176°; C9-C10-O12-C13 -42°; hydrogen bond N19-H···O22 2.16 Å", "energy_above_the_lowest_kj_per_mol": 0.5}
{"conformer": "3", "shape": "C1-O2-C3-Si4 -132°; O2-C3-Si4-C5 72°; C3-Si4-O7-C8 -59°; Si4-O7-C8-C9 -98°; C9-C10-O12-C13 -42°; hydrogen bond N19-H···O23 2.12 Å", "energy_above_the_lowest_kj_per_mol": 2.2}
{"conformer": "4", "shape": "C1-O2-C3-Si4 -153°; O2-C3-Si4-C5 172°; C3-Si4-O7-C8 71°; Si4-O7-C8-C9 112°; C9-C10-O12-C13 -167°", "energy_above_the_lowest_kj_per_mol": 7.9}
{"conformer": "5", "shape": "C1-O2-C3-Si4 -135°; O2-C3-Si4-C5 -47°; C3-Si4-O7-C8 -56°; Si4-O7-C8-C9 145°; C9-C10-O12-C13 -48°", "energy_above_the_lowest_kj_per_mol": 22.3}

CO[C@H]([Si](C)(C)O[C@@H]1C[C@](F)(OC(F)(F)F)[C@H](S)N1)S(N)(=O)=O

{"conformer": "1", "shape": "C1-O2-C3-Si4 -145°; O2-C3-Si4-C5 152°; C3-Si4-O7-C8 -92°; Si4-O7-C8-C9 -130°; C9-C10-O12-C13 172°; hydrogen bond N21-H···N19 2.04 Å", "energy_above_the_lowest_kj_per_mol": 0.0}
{"conformer": "2", "shape": "C1-O2-C3-Si4 -143°; O2-C3-Si4-C5 -79°; C3-Si4-O7-C8 88°; Si4-O7-C8-C9 -118°; C9-C10-O12-C13 41°", "energy_above_the_lowest_kj_per_mol": 16.2}
{"conformer": "3", "shape": "C1-O2-C3-Si4 -140°; O2-C3-Si4-C5 43°; C3-Si4-O7-C8 -74°; Si4-O7-C8-C9 -118°; C9-C10-O12-C13 167°; hydrogen bond N21-H···N19 2.00 Å", "energy_above_the_lowest_kj_per_mol": 20.9}
{"conformer": "4", "shape": "C1-O2-C3-Si4 -152°; O2-C3-Si4-C5 -84°; C3-Si4-O7-C8 61°; Si4-O7-C8-C9 91°; C9-C10-O12-C13 164°", "energy_above_the_lowest_kj_per_mol": 23.0}
{"conformer": "5", "shape": "C1-O2-C3-Si4 -134°; O2-C3-Si4-C5 71°; C3-Si4-O7-C8 82°; Si4-O7-C8-C9 -148°; C9-C10-O12-C13 47°", "energy_above_the_lowest_kj_per_mol": 27.0}

CO[C@H](c1cc(C=O)nnn1)c1ccccc1C(=O)O

{"conformer": "1", "shape": "C1-O2-C3-C4 -164°; O2-C3-C4-C5 -1°; C5-C6-C7-O8 0°; O2-C3-C12-C13 29°; C16-C17-C18-O19 -149°", "energy_above_the_lowest_kj_per_mol": 0.0}
{"conformer": "2", "shape": "C1-O2-C3-C4 -69°; O2-C3-C4-C5 117°; C5-C6-C7-O8 -1°; O2-C3-C12-C13 26°; C16-C17-C18-O19 167°", "energy_above_the_lowest_kj_per_mol": 5.1}
{"conformer": "3", "shape": "C1-O2-C3-C4 -158°; O2-C3-C4-C5 81°; C5-C6-C7-O8 0°; O2-C3-C12-C13 18°; C16-C17-C18-O19 170°", "energy_above_the_lowest_kj_per_mol": 5.5}
{"conformer": "4", "shape": "C1-O2-C3-C4 -165°; O2-C3-C4-C5 -6°; C5-C6-C7-O8 0°; O2-C3-C12-C13 27°; C16-C17-C18-O19 26°", "energy_above_the_lowest_kj_per_mol": 6.7}

CO[C@H](c1cccc2cnccc12)[C@H](C)c1nnno1

{"conformer": "1", "shape": "C1-O2-C3-C4 -78°; O2-C3-C4-C5 -21°; O2-C3-C14-C15 59°; C3-C14-C16-N17 -60°", "energy_above_the_lowest_kj_per_mol": 0.0}
{"conformer": "2", "shape": "C1-O2-C3-C4 -62°; O2-C3-C4-C5 134°; O2-C3-C14-C15 -59°; C3-C14-C16-N17 -120°", "energy_above_the_lowest_kj_per_mol": 0.6}
{"conformer": "3", "shape": "C1-O2-C3-C4 -78°; O2-C3-C4-C5 -21°; O2-C3-C14-C15 60°; C3-C14-C16-N17 131°", "energy_above_the_lowest_kj_per_mol": 0.9}
{"conformer": "4", "shape": "C1-O2-C3-C4 -70°; O2-C3-C4-C5 -37°; O2-C3-C14-C15 -168°; C3-C14-C16-N17 109°", "energy_above_the_lowest_kj_per_mol": 6.9}
{"conformer": "5", "shape": "C1-O2-C3-C4 -63°; O2-C3-C4-C5 141°; O2-C3-C14-C15 -165°; C3-C14-C16-N17 -95°", "energy_above_the_lowest_kj_per_mol": 8.2}